Isomers (calculated, gas phase, 298.15 K):

C14H20N2O6S (±0.3 kcal/mol)

isomer	ΔH relative to the lowest isomer listed (kcal/mol)
O=C(O)[C@H]1CC[C@H]2[C@H](CC1)[C@H](O)C[C@H]2NS(=O)(=O)c1ccon1	2.9
O=C(O)[C@H]1CC[C@H]2[C@H](CC1)[C@@H](NS(=O)(=O)c1ccon1)C[C@H]2O	2.4
O=C(O)[C@H]1CC[C@H]2[C@@H](CC1)[C@H](NS(=O)(=O)c1ccon1)C[C@H]2O	0.8
O=C(O)[C@H]1CC[C@H]2[C@@H](CC1)[C@H](NS(=O)(=O)c1ccon1)C[C@@H]2O	0.0

C10H14N4O2 (±0.3 kcal/mol)

isomer	ΔH relative to the lowest isomer listed (kcal/mol)
N[C@]1(C(=O)Oc2cnc[nH]2)C[C@@H]2CNC[C@H]21	26.8
N[C@]1(C(=O)Oc2cnc[nH]2)C[C@H]2CNC[C@@H]21	26.5
N[C@]1(C(=O)Oc2cnc[nH]2)C[C@H]2CNC[C@H]21	1.6
N[C@]1(C(=O)Oc2cnc[nH]2)C[C@@H]2CNC[C@@H]21	0.0

C13H18N2O (±0.3 kcal/mol)

isomer	ΔH relative to the lowest isomer listed (kcal/mol)
CC(=O)NC/C=C/c1cccc(N(C)C)c1	0.3
CC(=O)NC/C=C\c1cccc(N(C)C)c1	0.0

C19H26N4 (±0.3 kcal/mol)

isomer	ΔH relative to the lowest isomer listed (kcal/mol)
C=Cc1ccnc(/C=N/[C@H]2CCC[C@H]3C[C@H]4NCCC[C@@H]4[C@@H]32)n1	8.9
C=Cc1ccnc(/C=N/[C@H]2CCC[C@H]3C[C@@H]4NCCC[C@@H]4[C@H]32)n1	0.9
C=Cc1ccnc(/C=N/[C@H]2CCC[C@@H]3C[C@H]4NCCC[C@@H]4[C@H]32)n1	0.4
C=Cc1ccnc(/C=N/[C@H]2CCC[C@H]3C[C@@H]4NCCC[C@H]4[C@@H]32)n1	0.0

C6H10F2N2 (±0.2 kcal/mol)

isomer	ΔH relative to the lowest isomer listed (kcal/mol)
FC(F)[C@H]1C[C@@H]2NNC[C@H]21	29.3
FC(F)[C@H]1C[C@H]2NNC[C@@H]21	27.5
FC(F)[C@H]1C[C@H]2NNC[C@H]21	4.8
FC(F)[C@H]1C[C@@H]2NNC[C@@H]21	0.0

C9H14BO2P (±0.6 kcal/mol)

isomer	ΔH relative to the lowest isomer listed (kcal/mol)
CP(C)Cc1cccc(B(O)O)c1	1.5
Cc1ccc(P(C)C)c(B(O)O)c1	0.0

C7H13NOS (±0.2 kcal/mol)

isomer	ΔH relative to the lowest isomer listed (kcal/mol)
C1NC[C@H]2CSCC[C@H]2O1	0.2
C1NC[C@H]2CSCC[C@@H]2O1	0.0

C11H17NS (±0.2 kcal/mol)

isomer	ΔH relative to the lowest isomer listed (kcal/mol)
C[C@H]1C[C@@H](C#N)C[C@@H]2CCSC[C@H]21	8.0
C[C@H]1C[C@@H](C#N)C[C@H]2CCSC[C@H]21	2.8
C[C@H]1C[C@H](C#N)C[C@H]2CCSC[C@H]21	2.7
C[C@H]1C[C@H](C#N)C[C@H]2CCSC[C@@H]21	0.0